Isomers (calculated, gas phase, 298.15 K):

C10H10FN (±2 kJ/mol)

| isomer | relative enthalpy (kJ/mol) |
| --- | --- |
| C#Cc1cc(N(C)C)ccc1F | 207 |
| C[C@@H](CF)c1cccc(C#N)c1 | 8 |
| CC(C)c1cc(F)cc(C#N)c1 | 0 |

C8H16OSi (±0.8 kJ/mol)

| isomer | relative enthalpy (kJ/mol) |
| --- | --- |
| COC[C@@H]1C=CCC[C@H]1[SiH3] | 4 |
| COC[C@@H]1C=CCC[C@@H]1[SiH3] | 0 |

C12H12F5N (±3 kJ/mol)

| isomer | relative enthalpy (kJ/mol) |
| --- | --- |
| CN(/C=C/C(F)F)Cc1ccc(C(F)(F)F)cc1 | 49 |
| FC(F)c1c(C(F)(F)F)ccc2c1CCNCC2 | 0 |

C14H18O2 (±3 kJ/mol)

| isomer | relative enthalpy (kJ/mol) |
| --- | --- |
| CO[C@@H]1C[C@@H](Cc2ccccc2)CCC1=O | 96 |
| CO[C@@H]1CCC(=O)[C@@H](Cc2ccccc2)C1 | 86 |
| O=C1CC[C@@H](CO)C[C@H]1Cc1ccccc1 | 55 |
| CC(C)(C)C(=O)CC(=O)Cc1ccccc1 | 54 |
| O=C1CC[C@@H](Cc2ccccc2)C[C@H]1CO | 46 |
| CC(=O)CC(=O)c1cccc(C(C)(C)C)c1 | 41 |
| CC(C)(C)C(=O)CCC(=O)c1ccccc1 | 41 |
| CC(=O)c1cccc(C(=O)CC(C)(C)C)c1 | 34 |
| CC(C)(C)[C@@H]1C[C@H](c2ccccc2)OC1=O | 5 |
| CC(C)(C)[C@@H]1C[C@H](c2ccccc2)C(=O)O1 | 3 |
| CC(C)[C@@H]1C[C@@H](Cc2ccccc2)OC1=O | 1 |
| CC(C)[C@@H]1C[C@@H](Cc2ccccc2)C(=O)O1 | 0 |